Bond dissociation enthalpies, computed (isolated molecules, 298.15 K, machine-learned potential, ±2 kJ/mol):

Nc1ncsn1

bond	radicals formed	bond dissociation enthalpy (kJ/mol)
N-H	[NH]c1ncsn1 + hydrogen atom, [H]	412
C-N	amino radical, [NH2] + [c]1ncsn1	467
C-H	Nc1n[c]sn1 + hydrogen atom, [H]	472

CCCC#CCNC(C)=O

bond	radicals formed	bond dissociation enthalpy (kJ/mol)
C-C	ethyl radical, [CH2]C + [CH2]C#CCNC(C)=O	327
C-H	CCCC#C[CH]NC(C)=O + hydrogen atom, [H]	344
C-N	[CH2]C#CCCC + CC([NH])=O	344
C-C	CCCC#CCN[C]=O + methyl radical, [CH3]	370
C-H	CC[CH]C#CCNC(C)=O + hydrogen atom, [H]	373
C-C	methyl radical, [CH3] + [CH2]CC#CCNC(C)=O	379
C-N	CCCC#CC[NH] + acetyl radical, C[C]=O	403
C-H	[CH2]C(=O)NCC#CCCC + hydrogen atom, [H]	412
C-H	C[CH]CC#CCNC(C)=O + hydrogen atom, [H]	419
C-H	[CH2]CCC#CCNC(C)=O + hydrogen atom, [H]	425
N-H	CCCC#CC[N]C(C)=O + hydrogen atom, [H]	453
C-C	[C]#CCCC + [CH2]NC(C)=O	485
C-C	[CH2]CC + [C]#CCNC(C)=O	525

CC(=O)CCOC=O

bond	radicals formed	bond dissociation enthalpy (kJ/mol)
C-C	[CH2]C(C)=O + [CH2]OC=O	352
C-C	acetyl radical, C[C]=O + [CH2]COC=O	353
C-C	methyl radical, [CH3] + O=[C]CCOC=O	358
C-O	[CH2]CC(C)=O + [O]C=O	384
C-H	CC(=O)[CH]COC=O + hydrogen atom, [H]	393
C-H	[CH2]C(=O)CCOC=O + hydrogen atom, [H]	403
C-H	CC(=O)C[CH]OC=O + hydrogen atom, [H]	414
C-H	CC(=O)CCO[C]=O + hydrogen atom, [H]	415
C-O	CC(=O)CC[O] + formyl radical, [CH]=O	419

COC(=O)c1ncc(N(C)C)cn1

bond	radicals formed	bond dissociation enthalpy (kJ/mol)
C-N	C[N]c1cnc(C(=O)OC)nc1 + methyl radical, [CH3]	303
C-O	methyl radical, [CH3] + CN(C)c1cnc(C([O])=O)nc1	356
C-H	[CH2]N(C)c1cnc(C(=O)OC)nc1 + hydrogen atom, [H]	380
C-N	COC(=O)c1nc[c]cn1 + C[N]C	409
C-H	[CH2]OC(=O)c1ncc(N(C)C)cn1 + hydrogen atom, [H]	413
C-O	methoxy radical, C[O] + CN(C)c1cnc([C]=O)nc1	414
C-C	CO[C]=O + CN(C)c1cn[c]nc1	418
C-H	COC(=O)c1n[c]c(N(C)C)cn1 + hydrogen atom, [H]	434

C[Si](C)(C)NC(N)=O

bond	radicals formed	bond dissociation enthalpy (kJ/mol)
C-Si	methyl radical, [CH3] + C[Si](C)NC(N)=O	395
C-N	C[Si](C)(C)N[C]=O + amino radical, [NH2]	406
C-H	[CH2][Si](C)(C)NC(N)=O + hydrogen atom, [H]	425
C-N	C[Si](C)(C)[NH] + N[C]=O	438
N-H	C[Si](C)(C)NC([NH])=O + hydrogen atom, [H]	453
N-H	C[Si](C)(C)[N]C(N)=O + hydrogen atom, [H]	458
N-Si	C[Si](C)C + [NH]C(N)=O	483

OCc1nc(Cc2ccccc2)co1

bond	radicals formed	bond dissociation enthalpy (kJ/mol)
C-O	hydroxyl radical, [OH] + [CH2]c1nc(Cc2ccccc2)co1	339
C-H	O[CH]c1nc(Cc2ccccc2)co1 + hydrogen atom, [H]	342
C-H	OCc1nc([CH]c2ccccc2)co1 + hydrogen atom, [H]	343
C-C	[CH2]c1coc(CO)n1 + phenyl radical, [c]1ccccc1	385
C-C	OCc1n[c]co1 + benzyl radical, [CH2]c1ccccc1	417
C-C	[CH2]O + [c]1nc(Cc2ccccc2)co1	453
O-H	[O]Cc1nc(Cc2ccccc2)co1 + hydrogen atom, [H]	455
C-H	OCc1nc(Cc2c[c]ccc2)co1 + hydrogen atom, [H]	472
C-H	OCc1nc(Cc2[c]cccc2)co1 + hydrogen atom, [H]	472
C-H	OCc1nc(Cc2cc[c]cc2)co1 + hydrogen atom, [H]	473
C-H	OCc1nc(Cc2ccccc2)[c]o1 + hydrogen atom, [H]	511

C=Cc1cnc(CC)nc1

bond	radicals formed	bond dissociation enthalpy (kJ/mol)
C-C	[CH2]c1ncc(C=C)cn1 + methyl radical, [CH3]	330
C-H	C=Cc1cnc([CH]C)nc1 + hydrogen atom, [H]	364
C-C	C=Cc1cn[c]nc1 + ethyl radical, [CH2]C	427
C-H	[CH2]Cc1ncc(C=C)cn1 + hydrogen atom, [H]	427
C-H	C=[C]c1cnc(CC)nc1 + hydrogen atom, [H]	434
C-H	C=Cc1[c]nc(CC)nc1 + hydrogen atom, [H]	444
C-H	[CH]=Cc1cnc(CC)nc1 + hydrogen atom, [H]	465
C-C	vinyl radical, [CH]=C + CCc1nc[c]cn1	491

OCCC1SCOC2CCC21

bond	radicals formed	bond dissociation enthalpy (kJ/mol)
C-C	[CH2]CO + [CH]1SCOC2CCC12	342
C-C	[CH2]O + [CH2]C1SCOC2CCC21	362
C-H	OCC[C]1SCOC2CCC12 + hydrogen atom, [H]	381
C-H	OCCC1S[CH]OC2CCC21 + hydrogen atom, [H]	389
C-O	hydroxyl radical, [OH] + [CH2]CC1SCOC2CCC21	394
C-H	O[CH]CC1SCOC2CCC21 + hydrogen atom, [H]	398
C-H	OCCC1SCOC2CC[C]21 + hydrogen atom, [H]	408
C-H	OCCC1SCO[C]2CCC21 + hydrogen atom, [H]	409
C-H	OC[CH]C1SCOC2CCC21 + hydrogen atom, [H]	415
C-H	OCCC1SCOC2C[CH]C21 + hydrogen atom, [H]	425
C-H	OCCC1SCOC2[CH]CC21 + hydrogen atom, [H]	426
O-H	[O]CCC1SCOC2CCC21 + hydrogen atom, [H]	438